Conformers of COc1c(/C=N\[C@H]2C[C@H](NN)NO2)cccc1CO/C=N\O (calculated, gas phase, atoms numbered as in the SMILES, hydrogens last, ±0.4 kJ/mol)

conformer	shape	energy above the lowest (kJ/mol)
1	C1-O2-C3-C4 -70°; C3-C4-C5-N6 -54°; C5-N6-C7-C8 117°; C8-C9-N10-N11 -58°; C9-N10-N11-H32 -46°; hydrogen bond N11-H···O13 2.15 Å	0.00
2	C1-O2-C3-C4 79°; C3-C4-C5-N6 -141°; C5-N6-C7-C8 149°; C8-C9-N10-N11 -170°; C9-N10-N11-H32 -85°	7.28
3	C1-O2-C3-C4 -80°; C3-C4-C5-N6 141°; C5-N6-C7-C8 109°; C8-C9-N10-N11 -73°; C9-N10-N11-H32 -32°	7.88